Vibrations, computed (gas phase, harmonic)

**N#CCC(=O)C=[N+]=[N-], C4H3N3O**

Frequencies (harmonic, cm-1): 44, 111, 121, 166, 342, 345, 434, 498, 516, 544, 602, 650, 919, 935, 983, 1138, 1184, 1226, 1305, 1408, 1451, 1707, 2180, 2300, 3079, 3128, 3268
Zero-point energy: 183 kJ/mol
Entropy at 298.15 K (vibrations below 60 cm^-1 counted as 60): 368.9 J/(mol K)
Rotational constants (GHz): 4.283, 1.292, 0.999

**FC(F)(F)Oc1ccccn1 (2-trifluoromethoxypyridine), C6H4F3NO**

Frequencies (harmonic, cm-1): 37, 87, 144, 215, 334, 353, 418, 435, 527, 538, 618, 628, 664, 726, 747, 791, 846, 889, 956, 984, 1010, 1012, 1064, 1121, 1161, 1243, 1253, 1273, 1284, 1309, 1341, 1472, 1512, 1633, 1649, 3191, 3203, 3222, 3230
Zero-point energy: 258 kJ/mol
Entropy at 298.15 K (vibrations below 60 cm^-1 counted as 60): 386.4 J/(mol K)
Rotational constants (GHz): 2.918, 0.707, 0.632

**Nc1ccnc(Cl)c1, C5H5ClN2**

Frequencies (harmonic, cm-1): 170, 223, 252, 356, 423, 429, 448, 491, 532, 624, 734, 736, 833, 857, 926, 984, 1002, 1093, 1103, 1150, 1289, 1306, 1353, 1446, 1514, 1616, 1642, 1672, 3181, 3200, 3210, 3593, 3704
Zero-point energy: 252 kJ/mol
Entropy at 298.15 K (vibrations below 60 cm^-1 counted as 60): 343.8 J/(mol K)
Rotational constants (GHz): 3.597, 1.231, 0.918

**CS(=O)(=O)[C@H]1COC(=O)[C@H]1[SiH3], C5H10O4SSi**

Frequencies (harmonic, cm-1): 70, 88, 129, 156, 173, 215, 229, 244, 267, 304, 331, 413, 444, 460, 514, 538, 604, 653, 664, 716, 754, 798, 828, 914, 938, 951, 967, 973, 979, 983, 1018, 1077, 1107, 1148, 1165, 1189, 1223, 1239, 1268, 1325, 1362, 1371, 1394, 1456, 1466, 1533, 1842, 2274, 2285, 2298, 3017, 3062, 3069, 3102, 3141, 3165, 3179
Zero-point energy: 401 kJ/mol
Entropy at 298.15 K (vibrations below 60 cm^-1 counted as 60): 440.3 J/(mol K)
Rotational constants (GHz): 1.206, 0.822, 0.610

**CNc1cc(Cc2ccccc2)c2[nH]ccc2c1, C16H16N2**

Frequencies (harmonic, cm-1): 27, 34, 51, 91, 136, 176, 176, 203, 242, 247, 261, 301, 360, 376, 410, 430, 452, 475, 494, 521, 559, 604, 622, 627, 641, 658, 670, 713, 728, 758, 774, 815, 823, 844, 862, 864, 865, 910, 918, 950, 967, 991, 1007, 1018, 1050, 1063, 1083, 1093, 1100, 1133, 1153, 1172, 1178, 1199, 1201, 1205, 1224, 1254, 1272, 1308, 1329, 1344, 1361, 1369, 1393, 1447, 1459, 1468, 1476, 1489, 1495, 1513, 1531, 1532, 1539, 1561, 1631, 1645, 1652, 1670, 2988, 3025, 3070, 3079, 3132, 3154, 3165, 3174, 3186, 3195, 3204, 3207, 3247, 3267, 3598, 3660
Zero-point energy: 745 kJ/mol
Entropy at 298.15 K (vibrations below 60 cm^-1 counted as 60): 511.9 J/(mol K)
Rotational constants (GHz): 0.838, 0.256, 0.221